**Bond dissociation enthalpies, calculated (gas phase, 298.15 K, ±0.6 kcal/mol)**

O=CCNC(=O)c1cccc([N+](=O)[O-])c1

bond	radicals formed	bond dissociation enthalpy (kcal/mol)
C-H	O=CCNC(=O)c1cc[c]c([N+](=O)[O-])c1 + hydrogen atom, [H]	115.8
C-H	O=CCNC(=O)c1[c]c([N+](=O)[O-])ccc1 + hydrogen atom, [H]	114.0
C-H	O=CCNC(=O)c1c[c]cc([N+](=O)[O-])c1 + hydrogen atom, [H]	113.6
C-H	O=CCNC(=O)c1[c]ccc([N+](=O)[O-])c1 + hydrogen atom, [H]	112.2
N-H	O=CC[N]C(=O)c1cccc([N+](=O)[O-])c1 + hydrogen atom, [H]	109.3
C-C	O=[C]NCC=O + O=[N+]([O-])c1c[c]ccc1	102.2
C-N	[NH]CC=O + O=[C]c1cccc([N+](=O)[O-])c1	98.6
C-H	O=[C]CNC(=O)c1cccc([N+](=O)[O-])c1 + hydrogen atom, [H]	91.4
C-N	[CH2]C=O + [NH]C(=O)c1cccc([N+](=O)[O-])c1	89.0
C-H	O=C[CH]NC(=O)c1cccc([N+](=O)[O-])c1 + hydrogen atom, [H]	80.6
C-C	formyl radical, [CH]=O + [CH2]NC(=O)c1cccc([N+](=O)[O-])c1	77.4
C-N	O=CCNC(=O)c1c[c]ccc1 + O=[N+][O-]	72.9

O=Cc1cccc(C(=O)NCBr)c1

bond	radicals formed	bond dissociation enthalpy (kcal/mol)
C-H	O=Cc1[c]ccc(C(=O)NCBr)c1 + hydrogen atom, [H]	113.8
C-H	O=Cc1c[c]cc(C(=O)NCBr)c1 + hydrogen atom, [H]	113.4
C-H	O=Cc1[c]c(C(=O)NCBr)ccc1 + hydrogen atom, [H]	111.9
C-H	O=Cc1cc[c]c(C(=O)NCBr)c1 + hydrogen atom, [H]	111.2
N-H	O=Cc1cccc(C(=O)[N]CBr)c1 + hydrogen atom, [H]	107.2
C-C	O=Cc1c[c]ccc1 + O=[C]NCBr	102.4
C-C	formyl radical, [CH]=O + O=C(NCBr)c1c[c]ccc1	99.1
C-N	O=[C]c1cccc(C=O)c1 + [NH]CBr	96.5
C-H	O=Cc1cccc(C(=O)N[CH]Br)c1 + hydrogen atom, [H]	95.4
C-N	[NH]C(=O)c1cccc(C=O)c1 + [CH2]Br	94.5
C-H	O=[C]c1cccc(C(=O)NCBr)c1 + hydrogen atom, [H]	91.1
C-Br	[CH2]NC(=O)c1cccc(C=O)c1 + bromine atom, [Br]	63.5

O=Cc1cccc(C(=O)NCC(F)(F)F)c1

bond	radicals formed	bond dissociation enthalpy (kcal/mol)
C-F	O=Cc1cccc(C(=O)NC[C](F)F)c1 + fluorine atom, [F]	128.2
C-H	O=Cc1[c]ccc(C(=O)NCC(F)(F)F)c1 + hydrogen atom, [H]	113.7
C-H	O=Cc1c[c]cc(C(=O)NCC(F)(F)F)c1 + hydrogen atom, [H]	113.4
C-H	O=Cc1[c]c(C(=O)NCC(F)(F)F)ccc1 + hydrogen atom, [H]	112.9
C-H	O=Cc1cc[c]c(C(=O)NCC(F)(F)F)c1 + hydrogen atom, [H]	111.4
N-H	O=Cc1cccc(C(=O)[N]CC(F)(F)F)c1 + hydrogen atom, [H]	107.9
C-C	O=Cc1c[c]ccc1 + O=[C]NCC(F)(F)F	102.3
C-C	formyl radical, [CH]=O + O=C(NCC(F)(F)F)c1c[c]ccc1	99.1
C-N	O=[C]c1cccc(C=O)c1 + [NH]CC(F)(F)F	97.5
C-N	[NH]C(=O)c1cccc(C=O)c1 + [CH2]C(F)(F)F	95.8
C-H	O=Cc1cccc(C(=O)N[CH]C(F)(F)F)c1 + hydrogen atom, [H]	94.9
C-C	[CH2]NC(=O)c1cccc(C=O)c1 + F[C](F)F	92.0
C-H	O=[C]c1cccc(C(=O)NCC(F)(F)F)c1 + hydrogen atom, [H]	91.4

O=Cc1cccc(C(=O)NCC2CC2)c1

bond	radicals formed	bond dissociation enthalpy (kcal/mol)
C-H	O=Cc1[c]ccc(C(=O)NCC2CC2)c1 + hydrogen atom, [H]	113.4
C-H	O=Cc1c[c]cc(C(=O)NCC2CC2)c1 + hydrogen atom, [H]	112.9
C-H	O=Cc1[c]c(C(=O)NCC2CC2)ccc1 + hydrogen atom, [H]	112.5
C-H	O=Cc1cc[c]c(C(=O)NCC2CC2)c1 + hydrogen atom, [H]	111.1
C-H	O=Cc1cccc(C(=O)NCC2[CH]C2)c1 + hydrogen atom, [H]	108.6
C-H	O=Cc1cccc(C(=O)NC[C]2CC2)c1 + hydrogen atom, [H]	106.5
N-H	O=Cc1cccc(C(=O)[N]CC2CC2)c1 + hydrogen atom, [H]	106.3
C-C	O=Cc1c[c]ccc1 + O=[C]NCC1CC1	101.1
C-C	formyl radical, [CH]=O + O=C(NCC1CC1)c1c[c]ccc1	99.2
C-N	O=[C]c1cccc(C=O)c1 + [NH]CC1CC1	97.2
C-N	[NH]C(=O)c1cccc(C=O)c1 + [CH2]C1CC1	92.6
C-C	[CH2]NC(=O)c1cccc(C=O)c1 + [CH]1CC1	92.1
C-H	O=Cc1cccc(C(=O)N[CH]C2CC2)c1 + hydrogen atom, [H]	91.5
C-H	O=[C]c1cccc(C(=O)NCC2CC2)c1 + hydrogen atom, [H]	91.0

O=Cc1cccc(C(=O)NCCO)c1

bond	radicals formed	bond dissociation enthalpy (kcal/mol)
C-H	O=Cc1[c]ccc(C(=O)NCCO)c1 + hydrogen atom, [H]	113.7
C-H	O=Cc1c[c]cc(C(=O)NCCO)c1 + hydrogen atom, [H]	113.4
C-H	O=Cc1[c]c(C(=O)NCCO)ccc1 + hydrogen atom, [H]	112.8
C-H	O=Cc1cc[c]c(C(=O)NCCO)c1 + hydrogen atom, [H]	111.4
O-H	[O]CCNC(=O)c1cccc(C=O)c1 + hydrogen atom, [H]	106.5
N-H	O=Cc1cccc(C(=O)[N]CCO)c1 + hydrogen atom, [H]	106.4
C-C	O=Cc1c[c]ccc1 + O=[C]NCCO	102.1
C-C	formyl radical, [CH]=O + O=C(NCCO)c1c[c]ccc1	99.3
C-N	O=[C]c1cccc(C=O)c1 + [NH]CCO	97.3
C-N	[NH]C(=O)c1cccc(C=O)c1 + [CH2]CO	97.2
C-O	[CH2]CNC(=O)c1cccc(C=O)c1 + hydroxyl radical, [OH]	96.8
C-H	O=Cc1cccc(C(=O)N[CH]CO)c1 + hydrogen atom, [H]	93.4
C-H	O=Cc1cccc(C(=O)NC[CH]O)c1 + hydrogen atom, [H]	92.6
C-H	O=[C]c1cccc(C(=O)NCCO)c1 + hydrogen atom, [H]	91.6
C-C	[CH2]NC(=O)c1cccc(C=O)c1 + [CH2]O	81.8

O=Cc1cccc(C(=O)NCCl)c1

bond	radicals formed	bond dissociation enthalpy (kcal/mol)
C-H	O=Cc1[c]ccc(C(=O)NCCl)c1 + hydrogen atom, [H]	113.7
C-H	O=Cc1c[c]cc(C(=O)NCCl)c1 + hydrogen atom, [H]	113.4
C-H	O=Cc1[c]c(C(=O)NCCl)ccc1 + hydrogen atom, [H]	111.9
C-H	O=Cc1cc[c]c(C(=O)NCCl)c1 + hydrogen atom, [H]	111.2
N-H	O=Cc1cccc(C(=O)[N]CCl)c1 + hydrogen atom, [H]	109.0
C-C	O=Cc1c[c]ccc1 + O=[C]NCCl	102.1
C-C	formyl radical, [CH]=O + O=C(NCCl)c1c[c]ccc1	99.1
C-N	O=[C]c1cccc(C=O)c1 + [NH]CCl	96.1
C-H	O=Cc1cccc(C(=O)N[CH]Cl)c1 + hydrogen atom, [H]	94.3
C-N	[NH]C(=O)c1cccc(C=O)c1 + [CH2]Cl	93.3
C-H	O=[C]c1cccc(C(=O)NCCl)c1 + hydrogen atom, [H]	91.4
C-Cl	[CH2]NC(=O)c1cccc(C=O)c1 + chlorine atom, [Cl]	77.2